Calculated isomers (isolated molecules, 298.15 K)

**C4H8O3S (±1.5 kJ/mol)**

isomer	relative enthalpy (kJ/mol)
O=C(O)[C@H](CO)CS	0.0
COC(=O)C[C@H](O)S	29.2
C[C@H](C(=O)O)[S@@](C)=O	43.7
COC(=O)COCS	88.1

**C8H10ClNSi (±2 kJ/mol)**

isomer	relative enthalpy (kJ/mol)
[SiH3]C/N=C/c1ccc(Cl)cc1	0.0
[SiH3][N@]1C[C@H]1c1ccc(Cl)cc1	7.4
[SiH3][C@H]1N[C@@H]1c1ccc(Cl)cc1	56.6
[SiH3][C@H]1CN1c1ccc(Cl)cc1	77.6

**C12H22N2O (±1 kJ/mol)**

isomer	relative enthalpy (kJ/mol)
C1CN[C@H]2CCN[C@H]3CCOC[C@H]3[C@@H]2C1	0.0
C1CN[C@H]2CCN[C@@H]3CCOC[C@H]3[C@H]2C1	8.2
C1CN[C@H]2CCN[C@H]3CCOC[C@H]3[C@H]2C1	9.0
C1CN[C@H]2CCN[C@@H]3CCOC[C@@H]3[C@H]2C1	15.2

**C8H15N2PS (±2 kJ/mol)**

isomer	relative enthalpy (kJ/mol)
CP(C)c1nsc(C(C)(C)C)n1	0.0
Cc1cnc(N(C)CP(C)C)s1	66.0

**C10H10N2O (±2 kJ/mol)**

isomer	relative enthalpy (kJ/mol)
Cc1cc2cccc(C(N)=O)c2[nH]1	0.0
CCOc1ccc2nccnc2c1	148.2

**C13H21F2NOS (±1.2 kJ/mol)**

isomer	relative enthalpy (kJ/mol)
CSC(F)(F)[C@H]1CC[C@H]2C[C@H](NCC=O)CC[C@H]21	0.0
CSC(F)(F)[C@H]1CC[C@@H]2C[C@H](NCC=O)CC[C@H]21	4.5
CSC(F)(F)[C@H]1CC[C@H]2C[C@@H](NCC=O)CC[C@H]21	12.6
CSC(F)(F)[C@H]1CC[C@H]2C[C@H](NCC=O)CC[C@@H]21	19.1